**Heats of reaction, calculated (gas phase, 298.15 K, from a machine-learned potential, ±3 kJ/mol)**

reaction: type | heat of reaction (kJ/mol) | Gibbs energy of reaction (kJ/mol)
- Sc1ncccc1CCl + chlorine, ClCl = Sc1nccc(Cl)c1CCl + hydrogen chloride, Cl: chlorination of the aromatic ring | -119.8 | -117.1
- Sc1ncccc1CCl + chlorine, ClCl = Sc1nc(Cl)ccc1CCl + hydrogen chloride, Cl: chlorination of the aromatic ring | -126.6 | -124.4
- CN(C)CN(C)C(=O)CC(F)(F)F + methane, C = CC(=O)N(C)CN(C)C + CC(F)(F)F: exchange of groups with methane | -8.4 | -17.3
- CN(C)CN(C)C(=O)CC(F)(F)F + methane, C = CCC(=O)N(C)CN(C)C + fluoroform, FC(F)F: exchange of groups with methane | 26.1 | 16.9
- CC(=O)Nc1cccc([N+](=O)[O-])c1F + 3 hydrogen, [H][H] = CC(=O)Nc1cccc(N)c1F + 2 water, O: reduction of the nitro group with hydrogen | -485.4 | -471.9
- CC(=O)Nc1cccc([N+](=O)[O-])c1F + water, O = acetic acid, CC(=O)O + Nc1cccc([N+](=O)[O-])c1F: hydrolysis of the C(=O)-N bond | 3.8 | -1.9